Computed conformers (isolated molecules, atoms numbered as in the SMILES, hydrogens last, ±0.1 kcal/mol)

CN(C)c1nccnc1C(C)(C)C

conformer: shape, ΔE (kcal/mol)
- 1: C1-N2-C4-N5 63°; N8-C9-C10-C11 -120°, 0.00
- 2: C1-N2-C4-N5 -111°; N8-C9-C10-C11 -46°, 1.41

CN(C)c1nccnc1O

- 1: C1-N2-C4-N5 -133°; N8-C9-O10-H19 -1°, 0.00
- 2: C1-N2-C4-N5 23°; N8-C9-O10-H19 -168°, 2.28

CN(C)c1nccnc1[Si](C)(C)C

- 1: C1-N2-C4-N5 -10°; N8-C9-Si10-C11 36°, 0.00
- 2: C1-N2-C4-N5 63°; N8-C9-Si10-C11 119°, 0.65
- 3: C1-N2-C4-N5 -37°; N8-C9-Si10-C11 -124°, 0.69
- 4: C1-N2-C4-N5 109°; N8-C9-Si10-C11 -35°, 1.19

CN(C)c1ncnc(NN)n1

- 1: C1-N2-C4-N5 -174°; N7-C8-N9-N10 169°; C8-N9-N10-H20 -38°, 0.00
- 2: C1-N2-C4-N5 175°; N7-C8-N9-N10 -12°; C8-N9-N10-H20 79°, 0.13
- 3: C1-N2-C4-N5 174°; N7-C8-N9-N10 9°; C8-N9-N10-H20 43°, 0.17

CN(C)c1ncnc2c1CCCC2

- 1: C1-N2-C4-N5 -125°, 0.00
- 2: C1-N2-C4-N5 -16°, 1.95
- 3: C1-N2-C4-N5 -127°, 2.97
- 4: C1-N2-C4-N5 123°, 3.90

CN(C)c1ncnc2cc(C#Cn3nc(C#N)nc3Cl)ccc12

- 1: C1-N2-C4-N5 -7°, 0.00
- 2: C1-N2-C4-N5 -140°, 0.09
- 3: C1-N2-C4-N5 -7°, 0.32
- 4: C1-N2-C4-N5 7°, 0.38